# Calculated isomers (gas phase, 298.15 K)

## C10H8F3N5O3S (±0.014 eV)

isomer: relative enthalpy (eV)
FC(F)(F)c1nnncc1O[C@H]1O[C@H]1[C@@H](CS)c1ncon1: 0.000
FC(F)(F)c1nnncc1O[C@H]1O[C@H]1[C@H](CS)c1ncon1: 0.008
FC(F)(F)c1nnncc1O[C@H]1O[C@@H]1[C@@H](CS)c1ncon1: 0.036
FC(F)(F)c1nnncc1O[C@H]1O[C@@H]1[C@H](CS)c1ncon1: 0.074

## C14H12FN (±0.03 eV)

Nc1ccc(/C=C/c2ccc(F)cc2)cc1: 0.000
N/C=C\c1cccc(-c2ccc(F)cc2)c1: 0.022

## C5H7NO3 (±0.018 eV)

N/C=C\C(=O)CC(=O)O: 0.000
NCC(=O)/C=C/C(=O)O: 0.669